**Calculated geometry and vibrations (gas phase, Å, at the energy minimum)**

**O=C([C@@H]1CS[C@@H]2Cc3nccnc3N[C@@H]21)[C@]12CCCC[C@H]1CCC2, C19H25N3OS**

Harmonic vibrations (cm^-1): 20, 39, 54, 58, 84, 92, 113, 126, 159, 173, 181, 208, 242, 263, 278, 303, 310, 337, 344, 369, 380, 403, 434, 444, 474, 506, 532, 544, 554, 575, 584, 616, 641, 659, 669, 699, 716, 760, 771, 778, 784, 804, 823, 828, 848, 850, 867, 884, 894, 910, 914, 926, 944, 957, 965, 970, 972, 1000, 1009, 1033, 1040, 1057, 1064, 1069, 1085, 1092, 1096, 1120, 1129, 1138, 1157, 1177, 1187, 1194, 1210, 1224, 1231, 1242, 1252, 1252, 1256, 1257, 1278, 1294, 1298, 1305, 1309, 1312, 1316, 1323, 1336, 1343, 1351, 1364, 1373, 1376, 1380, 1385, 1389, 1392, 1405, 1462, 1476, 1483, 1488, 1489, 1494, 1496, 1497, 1500, 1511, 1519, 1534, 1610, 1627, 1738, 3004, 3013, 3020, 3021, 3025, 3033, 3037, 3043, 3064, 3066, 3070, 3074, 3074, 3077, 3080, 3081, 3088, 3089, 3105, 3114, 3132, 3134, 3180, 3204, 3551
Zero-point energy: 264.5 kcal/mol
Entropy at 298.15 K (vibrations below 60 cm^-1 counted as 60): 608.2 J/(mol K)
Rotational constants (GHz): 0.505, 0.135, 0.124

49
O=C([C@@H]1CS[C@@H]2Cc3nccnc3N[C@@H]21)[C@]12CCCC[C@H]1CCC2 C19H25N3OS
C -1.523 -0.989 -2.519
C 5.291 0.985 3.243
C 4.787 -0.301 3.252
C 2.727 2.737 1.311
H 6.226 1.227 3.725
H 1.986 -0.222 -2.479
H -3.632 -2.302 1.189
C -0.054 -1.056 -0.521
S 3.077 1.464 -1.143
C 1.083 0.951 0.573
H -4.538 0.683 -2.832
H 2.007 3.210 1.988
C -3.653 0.268 -0.907
C -3.551 0.491 -2.410
C 0.747 0.221 -0.742
H 5.323 -1.104 3.740
N 4.644 1.983 2.619
C -1.507 -1.093 -0.984
H -1.736 0.986 -0.307
C -2.597 -2.019 1.007
C -2.400 -0.493 1.161
H -1.984 -2.559 1.724
C 2.981 0.367 2.067
H -1.481 -0.291 1.715
H 1.318 2.882 -0.309
H 3.412 3.513 0.973
H -4.126 1.122 -0.419
C -2.915 -0.719 -3.082
N 3.631 -0.628 2.662
H -2.942 1.379 -2.607
C 1.959 2.127 0.146
N 1.771 0.073 1.497
H -0.864 -0.177 -2.840
H -1.505 -3.207 -0.489
H -2.841 -0.567 -4.159
O 0.476 -2.005 0.023
C 3.497 1.682 2.038
H -3.056 -2.592 -1.047
H -3.214 -0.016 1.706
H -1.111 -1.910 -2.938
C -2.283 0.040 -0.269
H -3.556 -1.591 -2.933
H 0.168 1.341 1.032
H -4.295 -0.596 -0.714
H 0.175 0.922 -1.350
C 2.093 -0.045 -1.411
C -2.182 -2.358 -0.441
H 1.582 -0.916 1.409
H 2.584 -0.900 -0.950

**O=C([C@@H]1CS[C@@H]2Cc3nccnc3N[C@H]21)[C@@]12CCCC[C@H]1CCC2, C19H25N3OS**

Harmonic vibrations (cm^-1): 24, 37, 50, 77, 89, 95, 110, 128, 153, 174, 181, 209, 233, 255, 271, 301, 313, 333, 345, 372, 397, 419, 420, 448, 455, 471, 492, 513, 540, 573, 582, 584, 603, 617, 643, 677, 715, 755, 759, 774, 787, 800, 828, 838, 855, 859, 871, 885, 902, 915, 926, 937, 941, 946, 960, 975, 1003, 1022, 1034, 1043, 1061, 1076, 1084, 1089, 1091, 1105, 1119, 1131, 1136, 1141, 1160, 1182, 1185, 1204, 1209, 1212, 1218, 1227, 1236, 1252, 1256, 1264, 1268, 1289, 1297, 1298, 1305, 1318, 1325, 1326, 1332, 1345, 1356, 1363, 1373, 1374, 1385, 1387, 1389, 1412, 1413, 1448, 1467, 1486, 1488, 1493, 1494, 1495, 1498, 1503, 1509, 1513, 1521, 1600, 1617, 1747, 2966, 2995, 3015, 3021, 3026, 3038, 3042, 3044, 3049, 3051, 3068, 3069, 3070, 3076, 3078, 3079, 3091, 3100, 3103, 3107, 3125, 3132, 3182, 3202, 3564
Zero-point energy: 264.3 kcal/mol
Entropy at 298.15 K (vibrations below 60 cm^-1 counted as 60): 608.6 J/(mol K)
Rotational constants (GHz): 0.420, 0.147, 0.117

49
O=C([C@@H]1CS[C@@H]2Cc3nccnc3N[C@H]21)[C@@]12CCCC[C@H]1CCC2 C19H25N3OS
H -0.527 0.501 -1.534
C -1.808 0.298 0.781
H -4.486 -1.256 -0.751
C -2.306 0.007 2.204
C 1.707 -0.411 -2.641
C -2.985 0.192 -0.189
H -2.170 -2.140 2.181
S 0.641 -1.685 -3.370
H -2.687 0.391 -1.221
H -0.521 -2.543 -1.433
H 0.581 1.424 2.234
H -4.873 -0.819 1.639
C 3.314 0.935 -0.808
H 6.905 1.626 -1.611
H -3.296 -1.508 3.374
C 1.358 -0.429 -1.163
C -1.159 0.439 3.116
C 3.943 0.335 -1.927
H -3.119 0.732 2.352
C -0.571 -1.612 -1.996
C 5.870 1.420 -1.381
H -2.919 -1.955 -0.401
C -2.923 -1.372 2.357
O -0.145 -1.444 1.034
N 1.970 0.727 -0.541
H -1.524 0.744 4.096
C -0.678 -0.617 0.323
C -3.633 -1.192 -0.074
N 3.970 1.744 0.016
C -4.073 -1.509 1.356
C -0.487 1.611 2.353
H -4.495 -2.514 1.395
H -2.007 2.418 1.008
C -0.161 -0.432 -1.104
H -0.515 2.001 0.178
H -0.459 -0.381 3.259
N 5.213 0.592 -2.203
H -0.576 2.554 2.889
H 3.515 -0.463 -3.852
C 3.197 -0.624 -2.823
H 1.427 0.565 -3.044
H -1.571 -1.491 -2.403
H 3.457 -1.651 -2.558
H 1.752 0.885 0.432
H -3.711 0.963 0.082
C 5.251 1.982 -0.279
H 1.717 -1.368 -0.724
C -1.190 1.695 0.978
H 5.789 2.640 0.389

**COc1ccc(-c2cccc(S(C)(=O)=O)c2)cc1, C14H14O3S**

Harmonic vibrations (cm^-1): 27, 44, 50, 73, 103, 115, 154, 200, 217, 231, 246, 266, 272, 316, 327, 341, 399, 424, 436, 458, 482, 504, 538, 543, 581, 604, 648, 680, 708, 738, 760, 793, 814, 828, 840, 851, 932, 944, 960, 975, 976, 979, 1003, 1013, 1027, 1059, 1085, 1108, 1123, 1132, 1183, 1186, 1189, 1200, 1214, 1283, 1295, 1312, 1332, 1341, 1346, 1351, 1377, 1432, 1459, 1463, 1466, 1480, 1507, 1510, 1517, 1560, 1613, 1630, 1646, 1663, 3024, 3059, 3094, 3161, 3166, 3176, 3182, 3185, 3186, 3200, 3201, 3208, 3214, 3224
Zero-point energy: 158.3 kcal/mol
Entropy at 298.15 K (vibrations below 60 cm^-1 counted as 60): 540.1 J/(mol K)
Rotational constants (GHz): 0.931, 0.161, 0.144

32
COc1ccc(-c2cccc(S(C)(=O)=O)c2)cc1 C14H14O3S
H 3.837 1.675 1.229
C -1.047 -1.027 -0.340
C 0.318 -0.810 -0.536
H -0.725 1.684 -0.642
C 2.133 5.209 0.987
C -1.629 -2.212 -0.771
H 1.070 -3.746 -2.086
C 0.473 -2.996 -1.588
C 2.247 0.475 0.419
H 0.301 3.785 0.057
C -3.398 -3.277 1.076
H -2.858 -4.217 1.005
H -2.960 -2.623 1.825
C 2.840 1.659 0.815
C 0.271 1.666 -0.219
O -3.830 -3.395 -1.476
C -0.888 -3.206 -1.400
H -1.663 -0.281 0.143
H 1.224 5.214 1.590
C 1.066 -1.814 -1.160
O -3.974 -1.183 -0.337
H -1.377 -4.104 -1.749
O 2.814 3.974 1.100
H 2.790 -0.453 0.539
H 2.120 -1.652 -1.340
C 0.855 2.868 0.172
H 1.882 5.426 -0.052
H -4.450 -3.454 1.290
S -3.353 -2.466 -0.494
C 0.948 0.455 -0.107
H 2.819 5.962 1.359
C 2.147 2.865 0.691

**CC(C)(C)[N@@]1C[C@@H]1CF, C7H14FN**

Harmonic vibrations (cm^-1): 43, 76, 145, 176, 221, 266, 271, 298, 321, 355, 364, 414, 444, 488, 552, 705, 825, 897, 923, 932, 939, 950, 960, 1034, 1042, 1054, 1078, 1090, 1117, 1170, 1195, 1237, 1263, 1272, 1287, 1293, 1390, 1400, 1401, 1426, 1461, 1483, 1489, 1493, 1504, 1512, 1519, 1521, 1528, 3032, 3035, 3042, 3060, 3108, 3110, 3117, 3118, 3120, 3124, 3128, 3129, 3152, 3216
Zero-point energy: 127.7 kcal/mol
Entropy at 298.15 K (vibrations below 60 cm^-1 counted as 60): 412.6 J/(mol K)
Rotational constants (GHz): 3.166, 0.872, 0.830

23
CC(C)(C)[N@@]1C[C@@H]1CF C7H14FN
C -0.814 -1.190 -0.678
C -0.202 -1.711 0.569
F -1.656 -2.844 -2.139
H -1.742 -0.641 -0.570
H -0.727 -1.507 1.491
H 2.527 0.727 0.565
H -0.535 1.609 -1.362
H 1.227 1.479 -1.438
H 0.470 2.744 -0.455
C 1.666 0.909 1.207
C -0.642 -1.907 -1.978
H -0.759 2.131 1.606
C 0.378 0.763 0.408
C -0.814 1.085 1.309
C 0.386 1.709 -0.786
H 1.689 0.189 2.025
H 1.745 1.911 1.630
H -0.696 -1.218 -2.821
H -0.808 0.487 2.219
H -1.768 0.941 0.801
H 0.314 -2.427 -1.994
H 0.356 -2.637 0.546
N 0.405 -0.601 -0.154

**CC(C)(C)[N@@]1C[C@H]1CF, C7H14FN**

Harmonic vibrations (cm^-1): 74, 101, 184, 214, 253, 262, 282, 327, 331, 358, 383, 414, 455, 505, 601, 651, 828, 832, 921, 933, 945, 964, 1007, 1033, 1043, 1054, 1058, 1091, 1123, 1154, 1194, 1238, 1266, 1280, 1290, 1357, 1385, 1398, 1401, 1426, 1451, 1482, 1492, 1495, 1504, 1511, 1520, 1525, 1539, 3032, 3036, 3040, 3069, 3097, 3104, 3109, 3118, 3127, 3130, 3132, 3137, 3152, 3193
Zero-point energy: 128.1 kcal/mol
Entropy at 298.15 K (vibrations below 60 cm^-1 counted as 60): 400.9 J/(mol K)
Rotational constants (GHz): 2.301, 1.299, 1.067

23
CC(C)(C)[N@@]1C[C@H]1CF C7H14FN
H -1.435 1.334 2.228
C 0.738 -0.907 -2.090
C -0.861 0.436 2.002
H 0.417 -2.767 0.811
H 0.204 2.673 0.763
H 2.178 -1.569 -0.611
H -0.104 0.297 2.771
H -0.874 -2.020 -0.246
H 1.119 -1.659 -2.781
H -1.929 -0.120 -0.531
H -1.929 1.583 -0.110
F 1.296 0.314 -2.468
C 0.751 1.743 0.606
H 1.258 1.798 -0.357
C -1.290 0.758 -0.425
H -1.540 -0.418 2.028
H 1.500 1.638 1.389
H -0.338 -0.827 -2.208
C -0.202 0.555 0.632
H -0.870 1.021 -1.393
C 0.128 -1.949 0.167
C 1.141 -1.268 -0.697
N 0.642 -0.647 0.518

**CO[C@@](O)(CN)Cc1ccc([N+](=O)[O-])cc1, C10H14N2O4**

Harmonic vibrations (cm^-1): 28, 41, 51, 71, 98, 123, 150, 184, 206, 233, 239, 299, 321, 337, 356, 388, 412, 420, 440, 490, 529, 580, 624, 643, 669, 671, 711, 752, 784, 830, 853, 865, 873, 881, 915, 942, 985, 1000, 1031, 1037, 1076, 1103, 1120, 1134, 1140, 1153, 1184, 1200, 1205, 1224, 1243, 1280, 1331, 1339, 1352, 1356, 1387, 1407, 1447, 1464, 1474, 1486, 1502, 1511, 1524, 1535, 1584, 1648, 1649, 1654, 3027, 3030, 3058, 3103, 3113, 3115, 3146, 3183, 3211, 3234, 3235, 3527, 3618, 3660
Zero-point energy: 153.0 kcal/mol
Entropy at 298.15 K (vibrations below 60 cm^-1 counted as 60): 521.8 J/(mol K)
Rotational constants (GHz): 1.328, 0.228, 0.225

30
CO[C@@](O)(CN)Cc1ccc([N+](=O)[O-])cc1 C10H14N2O4
H 2.215 -1.887 2.637
N 0.577 -2.664 -1.810
C -1.731 0.845 0.722
H 0.859 -3.561 -1.440
H -0.594 -1.040 -1.250
C -0.342 0.772 0.611
C 2.510 -2.383 1.711
C -0.360 2.836 -0.654
H 0.146 3.622 -1.191
O 1.406 -2.559 0.839
O 1.972 -0.759 -0.518
H -3.517 1.962 0.236
O -3.698 3.994 -1.002
C 0.406 -0.383 1.217
C -0.112 -1.894 -0.779
H -0.862 -2.459 -0.221
H -0.022 -2.827 -2.605
H 1.407 1.726 -0.179
C -2.444 1.893 0.156
H 2.044 -1.272 -1.339
C -1.741 2.872 -0.527
H 2.871 -3.379 1.950
C 0.333 1.781 -0.080
O -1.839 4.837 -1.727
C 0.945 -1.384 0.193
H -0.243 -0.926 1.904
N -2.482 3.985 -1.130
H 3.303 -1.814 1.230
H -2.264 0.072 1.261
H 1.257 -0.008 1.785